# Reaction energies (calculated, isolated molecules, 298.15 K, from a machine-learned potential, ±0.6 kcal/mol)

reaction	type	ΔH (kcal/mol)
CC(=O)C(O)CC=O + C#N -> CC(=O)C(O)CC(O)C#N	addition of hydrogen cyanide to the carbonyl group	-14.7
CC(=O)C(O)CC=O + CN -> CN=CCC(O)C(C)=O + O	imine formation with methylamine	-6.7
CC(=O)C(O)CCCl -> C=CC(O)C(C)=O + Cl	loss of hydrogen chloride	16.3
CC(=O)C(O)CCCl + C#N -> CC(O)(C#N)C(O)CCCl	addition of hydrogen cyanide to the carbonyl group	-9.4
CC(=O)C(O)CO -> CC(=O)C=CO + O	loss of water	-1.2
CC(=O)C(O)CO + C#N -> CC(O)(C#N)C(O)CO	addition of hydrogen cyanide to the carbonyl group	-9.0